Effects of one substituent (calculated, gas phase, 298.15 K, ±0.5 kcal/mol)

Bond dissociation enthalpy

substituent	molecule	product	bond dissociation enthalpy (kcal/mol)
chloro	CC(=O)CNC(=O)C(N)Cl	CC(=O)CN[C]=O + N[CH]Cl	83.5
methylsulfonyl	CC(=O)CNC(=O)C(N)S(C)(=O)=O	CC(=O)CN[C]=O + CS(=O)(=O)[CH]N	79.6
cyano	CC(=O)CNC(=O)C(N)C#N	CC(=O)CN[C]=O + N#C[CH]N	70.2
phenyl	CC(=O)CNC(=O)C(N)c1ccccc1	CC(=O)CN[C]=O + N[CH]c1ccccc1	70.7
cyclopropyl	CC(=O)CNC(=O)C(N)C1CC1	CC(=O)CN[C]=O + N[CH]C1CC1	82.2
methoxy	COC(N)C(=O)NCC(C)=O	CO[CH]N + CC(=O)CN[C]=O	82.6
amino	CC(=O)CNC(=O)C(N)N	CC(=O)CN[C]=O + N[CH]N	83.4
fluoro	CC(=O)CNC(=O)C(N)F	CC(=O)CN[C]=O + N[CH]F	86.0

substituent	molecule	product	bond dissociation enthalpy (kcal/mol)
cyano	N#CCNS(=O)(=O)c1cccc([N+](=O)[O-])c1	N#CCNS(=O)(=O)c1c[c]cc([N+](=O)[O-])c1 + [H]	114.2
trifluoromethyl	O=[N+]([O-])c1cccc(S(=O)(=O)NCC(F)(F)F)c1	O=[N+]([O-])c1c[c]cc(S(=O)(=O)NCC(F)(F)F)c1 + [H]	114.1
H	CNS(=O)(=O)c1cccc([N+](=O)[O-])c1	CNS(=O)(=O)c1c[c]cc([N+](=O)[O-])c1 + [H]	114.0
acetyl	CC(=O)CNS(=O)(=O)c1cccc([N+](=O)[O-])c1	CC(=O)CNS(=O)(=O)c1c[c]cc([N+](=O)[O-])c1 + [H]	114.0
aminomethyl	NCCNS(=O)(=O)c1cccc([N+](=O)[O-])c1	NCCNS(=O)(=O)c1c[c]cc([N+](=O)[O-])c1 + [H]	113.7
hydroxymethyl	O=[N+]([O-])c1cccc(S(=O)(=O)NCCO)c1	O=[N+]([O-])c1c[c]cc(S(=O)(=O)NCCO)c1 + [H]	113.9
methyl	CCNS(=O)(=O)c1cccc([N+](=O)[O-])c1	CCNS(=O)(=O)c1c[c]cc([N+](=O)[O-])c1 + [H]	113.9
fluoro	O=[N+]([O-])c1cccc(S(=O)(=O)NCF)c1	O=[N+]([O-])c1c[c]cc(S(=O)(=O)NCF)c1 + [H]	114.1

Deprotonation enthalpy

substituent	molecule	product	deprotonation enthalpy (kcal/mol)
methoxymethyl	COCCC(CO)S(C)(=O)=O	COCC[C-](CO)S(C)(=O)=O	362.4
H	CC(CO)S(C)(=O)=O	C[C-](CO)S(C)(=O)=O	364.5
propargyl	C#CCCC(CO)S(C)(=O)=O	C#CCC[C-](CO)S(C)(=O)=O	360.1
4-chlorophenyl	CS(=O)(=O)C(CO)Cc1ccc(Cl)cc1	CS(=O)(=O)[C-](CO)Cc1ccc(Cl)cc1	356.5
allyl	C=CCCC(CO)S(C)(=O)=O	C=CCC[C-](CO)S(C)(=O)=O	360.3
hydroxy	CS(=O)(=O)C(CO)CO	CS(=O)(=O)[C-](CO)CO	356.2
dimethylphosphino	CP(C)CC(CO)S(C)(=O)=O	CP(C)C[C-](CO)S(C)(=O)=O	358.7